Computed conformers (isolated molecules, atoms numbered as in the SMILES, hydrogens last, from a machine-learned potential, ±0.004 eV)

**C=CO[C@H](O)/C=C\c1ccc([N+](=O)[O-])cc1**

conformer: shape | ΔE (eV)
1: C1-C2-O3-C4 9°; C2-O3-C4-O5 -72°; O3-C4-O5-H21 -68°; O3-C4-C6-C7 -148°; C6-C7-C8-C9 -35° | 0.000
2: C1-C2-O3-C4 -176°; C2-O3-C4-O5 -66°; O3-C4-O5-H21 -67°; O3-C4-C6-C7 -149°; C6-C7-C8-C9 -35° | 0.022
3: C1-C2-O3-C4 -4°; C2-O3-C4-O5 -74°; O3-C4-O5-H21 63°; O3-C4-C6-C7 -95°; C6-C7-C8-C9 -144° | 0.027
4: C1-C2-O3-C4 -2°; C2-O3-C4-O5 -74°; O3-C4-O5-H21 56°; O3-C4-C6-C7 -143°; C6-C7-C8-C9 -39° | 0.033
5: C1-C2-O3-C4 -6°; C2-O3-C4-O5 -161°; O3-C4-O5-H21 52°; O3-C4-C6-C7 -138°; C6-C7-C8-C9 -41° | 0.046

**C=C(C)C[C@](N)(C#N)NC(C)=O**

1: C1-C2-C4-C5 -106°; C2-C4-C5-N6 -72°; C4-C5-N6-H20 -61°; C4-C5-N9-C10 -178°; C5-N9-C10-C11 175°; hydrogen bond N6-H···O12 2.20 Å | 0.000
2: C1-C2-C4-C5 106°; C2-C4-C5-N6 -170°; C4-C5-N6-H20 66°; C4-C5-N9-C10 -61°; C5-N9-C10-C11 171°; hydrogen bond N6-H···O12 2.26 Å | 0.024
3: C1-C2-C4-C5 -90°; C2-C4-C5-N6 61°; C4-C5-N6-H20 -59°; C4-C5-N9-C10 -177°; C5-N9-C10-C11 178°; hydrogen bond N6-H···O12 2.22 Å | 0.027
4: C1-C2-C4-C5 -84°; C2-C4-C5-N6 -177°; C4-C5-N6-H20 -175°; C4-C5-N9-C10 -68°; C5-N9-C10-C11 179°; hydrogen bond N6-H···O12 2.25 Å | 0.053
5: C1-C2-C4-C5 -15°; C2-C4-C5-N6 -178°; C4-C5-N6-H20 60°; C4-C5-N9-C10 -177°; C5-N9-C10-C11 -171°; hydrogen bond N6-H···O12 2.20 Å | 0.067

**O=C(NCC(F)(F)F)OCC1CC1**

1: O1-C2-N3-C4 9°; C2-N3-C4-C5 98°; N3-C4-C5-F6 60°; O1-C2-O9-C10 -5°; C2-O9-C10-C11 -94° | 0.000
2: O1-C2-N3-C4 -8°; C2-N3-C4-C5 -100°; N3-C4-C5-F6 60°; O1-C2-O9-C10 -4°; C2-O9-C10-C11 -93° | 0.004
3: O1-C2-N3-C4 -9°; C2-N3-C4-C5 -99°; N3-C4-C5-F6 60°; O1-C2-O9-C10 0°; C2-O9-C10-C11 -179° | 0.024
4: O1-C2-N3-C4 -9°; C2-N3-C4-C5 -99°; N3-C4-C5-F6 -60°; O1-C2-O9-C10 1°; C2-O9-C10-C11 -178° | 0.025